Tautomers (computed, isolated molecules, 298.15 K, ±3 kJ/mol)

| tautomer A | tautomer B | ΔH (A to B) (kJ/mol) | ΔG (A to B) (kJ/mol) | B at equilibrium (%) |
| --- | --- | --- | --- | --- |
| C=CN1CCC(S(C)(=O)=O)CC1=O | C=CN1CCC(S(C)(=O)=O)C=C1O | 85.1 | 85.6 | <1 |
| O=C(Nc1cnno1)C12CCSCC1CCN2 | O=C(N=c1cn[nH]o1)C12CCSCC1CCN2 | 110.9 | 110.5 | <1 |
| O=C(Nc1cnno1)C12CCSCC1CCN2 | OC(=Nc1cnno1)C12CCSCC1CCN2 | 49.0 | 48.8 | <1 |